Calculated conformers (gas phase, atoms numbered as in the SMILES, hydrogens last, from a machine-learned potential, ±0.1 kcal/mol):

CN(Cc1ccc(Cl)cc1)C(=O)CCO:

| conformer | shape | relative energy (kcal/mol) |
| --- | --- | --- |
| 1 | C1-N2-C3-C4 74°; N2-C3-C4-C5 69°; C1-N2-C11-O12 -173°; N2-C11-C13-C14 178°; C11-C13-C14-O15 -62°; hydrogen bond O15-H···O12 2.08 Å | 0.00 |
| 2 | C1-N2-C3-C4 74°; N2-C3-C4-C5 64°; C1-N2-C11-O12 -173°; N2-C11-C13-C14 172°; C11-C13-C14-O15 64°; hydrogen bond O15-H···O12 2.05 Å | 0.05 |
| 3 | C1-N2-C3-C4 75°; N2-C3-C4-C5 -123°; C1-N2-C11-O12 -176°; N2-C11-C13-C14 174°; C11-C13-C14-O15 63°; hydrogen bond O15-H···O12 2.04 Å | 0.11 |
| 4 | C1-N2-C3-C4 -78°; N2-C3-C4-C5 -20°; C1-N2-C11-O12 -3°; N2-C11-C13-C14 -174°; C11-C13-C14-O15 -63°; hydrogen bond O15-H···O12 2.05 Å | 0.56 |
| 5 | C1-N2-C3-C4 75°; N2-C3-C4-C5 -154°; C1-N2-C11-O12 4°; N2-C11-C13-C14 177°; C11-C13-C14-O15 -61°; hydrogen bond O15-H···O12 2.09 Å | 0.58 |

CN(Cc1ccc(Cl)cc1)C(=O)C[N+](=O)[O-]:

| conformer | shape | relative energy (kcal/mol) |
| --- | --- | --- |
| 1 | C1-N2-C3-C4 65°; N2-C3-C4-C5 -124°; C1-N2-C11-O12 -173°; N2-C11-C13-N14 -65°; C11-C13-N14-O15 148° | 0.00 |
| 2 | C1-N2-C3-C4 69°; N2-C3-C4-C5 71°; C1-N2-C11-O12 -169°; N2-C11-C13-N14 180°; C11-C13-N14-O15 89° | 1.21 |
| 3 | C1-N2-C3-C4 74°; N2-C3-C4-C5 -110°; C1-N2-C11-O12 -173°; N2-C11-C13-N14 175°; C11-C13-N14-O15 -88° | 1.27 |

CN(Cc1ccc(F)cc1)C(=O)CC(C)(C)C:

| conformer | shape | relative energy (kcal/mol) |
| --- | --- | --- |
| 1 | C1-N2-C3-C4 75°; N2-C3-C4-C5 -101°; C1-N2-C11-O12 -170°; N2-C11-C13-C14 -102°; C11-C13-C14-C15 178° | 0.00 |
| 2 | C1-N2-C3-C4 70°; N2-C3-C4-C5 75°; C1-N2-C11-O12 -168°; N2-C11-C13-C14 -180°; C11-C13-C14-C15 61° | 0.51 |
| 3 | C1-N2-C3-C4 -77°; N2-C3-C4-C5 118°; C1-N2-C11-O12 175°; N2-C11-C13-C14 -171°; C11-C13-C14-C15 59° | 0.64 |
| 4 | C1-N2-C3-C4 69°; N2-C3-C4-C5 72°; C1-N2-C11-O12 -168°; N2-C11-C13-C14 97°; C11-C13-C14-C15 59° | 0.82 |
| 5 | C1-N2-C3-C4 78°; N2-C3-C4-C5 20°; C1-N2-C11-O12 5°; N2-C11-C13-C14 172°; C11-C13-C14-C15 64° | 0.98 |

CN(Cc1ccc(F)cc1)C(=O)CC1CCC1:

| conformer | shape | relative energy (kcal/mol) |
| --- | --- | --- |
| 1 | C1-N2-C3-C4 74°; N2-C3-C4-C5 70°; C1-N2-C11-O12 -171°; N2-C11-C13-C14 -82°; C11-C13-C14-C15 -164° | 0.00 |
| 2 | C1-N2-C3-C4 71°; N2-C3-C4-C5 -109°; C1-N2-C11-O12 -170°; N2-C11-C13-C14 -179°; C11-C13-C14-C15 70° | 0.03 |
| 3 | C1-N2-C3-C4 78°; N2-C3-C4-C5 -163°; C1-N2-C11-O12 5°; N2-C11-C13-C14 171°; C11-C13-C14-C15 -176° | 0.51 |
| 4 | C1-N2-C3-C4 73°; N2-C3-C4-C5 -103°; C1-N2-C11-O12 -168°; N2-C11-C13-C14 78°; C11-C13-C14-C15 166° | 0.67 |
| 5 | C1-N2-C3-C4 74°; N2-C3-C4-C5 74°; C1-N2-C11-O12 -171°; N2-C11-C13-C14 -83°; C11-C13-C14-C15 -166° | 0.70 |

CN(Cc1ccc(F)cc1)C(=O)CF:

| conformer | shape | relative energy (kcal/mol) |
| --- | --- | --- |
| 1 | C1-N2-C3-C4 76°; N2-C3-C4-C5 -111°; C1-N2-C11-O12 -168°; N2-C11-C13-F14 44° | 0.00 |
| 2 | C1-N2-C3-C4 70°; N2-C3-C4-C5 -112°; C1-N2-C11-O12 -177°; N2-C11-C13-F14 -57° | 0.63 |
| 3 | C1-N2-C3-C4 69°; N2-C3-C4-C5 -130°; C1-N2-C11-O12 1°; N2-C11-C13-F14 44° | 0.73 |

CN(Cc1ccc(F)cc1)C(=O)COC(F)(F)F:

| conformer | shape | relative energy (kcal/mol) |
| --- | --- | --- |
| 1 | C1-N2-C3-C4 -76°; N2-C3-C4-C5 -67°; C1-N2-C11-O12 169°; N2-C11-C13-O14 -53°; C11-C13-O14-C15 170° | 0.00 |
| 2 | C1-N2-C3-C4 75°; N2-C3-C4-C5 68°; C1-N2-C11-O12 -169°; N2-C11-C13-O14 45°; C11-C13-O14-C15 80° | 0.05 |
| 3 | C1-N2-C3-C4 71°; N2-C3-C4-C5 68°; C1-N2-C11-O12 -177°; N2-C11-C13-O14 -55°; C11-C13-O14-C15 -76° | 0.24 |
| 4 | C1-N2-C3-C4 77°; N2-C3-C4-C5 77°; C1-N2-C11-O12 -176°; N2-C11-C13-O14 -54°; C11-C13-O14-C15 -73° | 0.32 |
| 5 | C1-N2-C3-C4 70°; N2-C3-C4-C5 69°; C1-N2-C11-O12 -174°; N2-C11-C13-O14 -66°; C11-C13-O14-C15 170° | 0.40 |